## Bond strengths, calculated (gas phase, 298.15 K, some bonds left out, machine-learned potential, ±0.5 kcal/mol)

### CC(Br)=[N+]=[N-]

| bond | radicals formed | bond dissociation enthalpy (kcal/mol) |
| --- | --- | --- |
| C-H | [CH2]C(Br)=[N+]=[N-] + [H] (hydrogen atom) | 73.6 |
| C-C | [CH3] (methyl radical) + [N-]=[N+]=[C]Br | 82.8 |

### O=C=C(CO)CCC(=O)O

| bond | radicals formed | bond dissociation enthalpy (kcal/mol) |
| --- | --- | --- |
| C-C | [CH2]C(=C=O)CO + [CH2]C(=O)O | 77.2 |
| C-H | O=C=C([CH]O)CCC(=O)O + [H] (hydrogen atom) | 78.2 |
| C-O | [CH2]C(=C=O)CCC(=O)O + [OH] (hydroxyl radical) | 85.3 |
| C-C | O=C=[C]CCC(=O)O + [CH2]O | 89.2 |
| C-H | O=C=C([CH]CC(=O)O)CO + [H] (hydrogen atom) | 89.6 |
| C-C | O=C=[C]CO + [CH2]CC(=O)O | 91.9 |
| C-H | O=C=C(CO)C[CH]C(=O)O + [H] (hydrogen atom) | 93.9 |
| C-C | [CH2]CC(=C=O)CO + O=[C]O | 95.0 |
| O-H | [O]CC(=C=O)CCC(=O)O + [H] (hydrogen atom) | 106.8 |
| O-H | [O]C(=O)CCC(=C=O)CO + [H] (hydrogen atom) | 110.5 |
| C-O | O=[C]CCC(=C=O)CO + [OH] (hydroxyl radical) | 110.7 |

### CCC1CC(Cl)CCN1

| bond | radicals formed | bond dissociation enthalpy (kcal/mol) |
| --- | --- | --- |
| C-C | [CH2]C (ethyl radical) + ClC1C[CH]NCC1 | 82.4 |
| C-Cl | CCC1C[CH]CCN1 + [Cl] (chlorine atom) | 86.1 |
| C-C | [CH3] (methyl radical) + [CH2]C1CC(Cl)CCN1 | 90.0 |
| C-H | CC[C]1CC(Cl)CCN1 + [H] (hydrogen atom) | 91.4 |
| C-H | CCC1CC(Cl)C[CH]N1 + [H] (hydrogen atom) | 91.9 |
| N-H | CCC1CC(Cl)CC[N]1 + [H] (hydrogen atom) | 95.3 |
| C-H | CCC1C[C](Cl)CCN1 + [H] (hydrogen atom) | 96.5 |
| C-H | C[CH]C1CC(Cl)CCN1 + [H] (hydrogen atom) | 99.0 |
| C-H | CCC1CC(Cl)[CH]CN1 + [H] (hydrogen atom) | 99.7 |
| C-H | [CH2]CC1CC(Cl)CCN1 + [H] (hydrogen atom) | 100.7 |